A distorted molecule, calculated positions (bohr) and forces (hartree/bohr, ±0.00018). Atoms in the order of the SMILES, hydrogens last

CC/C=C/N(C)CC1CC1:

Energy above the relaxed shape: 0.0139 hartree

Positions:
C1 3.981 -4.396 4.307
C2 5.012 -2.418 2.613
C3 3.147 -0.233 2.105
C4 2.381 0.364 -0.213
N5 0.721 2.317 -0.952
C6 -0.346 3.652 1.049
C7 -0.853 1.783 -3.078
C8 -2.992 0.012 -2.561
C9 -5.473 1.008 -1.679
C10 -5.192 0.064 -4.244
H11 2.342 -5.273 3.537
H12 5.377 -5.836 4.744
H13 3.442 -3.638 6.110
H14 5.625 -3.198 0.728
H15 6.817 -1.627 3.397
H16 2.450 0.727 3.765
H17 3.085 -0.731 -1.891
H18 1.038 4.454 2.353
H19 -1.584 5.189 0.383
H20 -1.610 2.448 2.289
H21 -1.577 3.555 -3.742
H22 0.267 1.034 -4.583
H23 -2.505 -1.822 -1.832
H24 -5.618 3.015 -1.489
H25 -6.546 0.036 -0.319
H26 -6.122 -1.677 -4.761
H27 -5.137 1.368 -5.820

Forces:
C1 0.0073 -0.0108 0.0134
C2 0.0205 0.0332 -0.0327
C3 0.0160 -0.0216 0.0126
C4 -0.0055 -0.0019 -0.0366
N5 0.0408 -0.0208 0.0001
C6 -0.0405 0.0130 0.0379
C7 -0.0078 -0.0032 0.0051
C8 0.0061 -0.0079 0.0100
C9 0.0029 0.0255 0.0095
C10 -0.0149 -0.0130 -0.0406
H11 -0.0126 -0.0083 -0.0081
H12 0.0017 -0.0035 -0.0033
H13 -0.0042 0.0081 0.0098
H14 -0.0090 0.0037 0.0172
H15 -0.0156 -0.0051 -0.0023
H16 -0.0016 0.0026 0.0002
H17 -0.0059 0.0102 0.0194
H18 0.0039 -0.0003 -0.0068
H19 0.0077 -0.0042 -0.0011
H20 0.0093 0.0068 -0.0096
H21 -0.0082 0.0117 -0.0054
H22 0.0125 -0.0060 -0.0093
H23 0.0054 -0.0030 0.0020
H24 0.0007 0.0093 0.0022
H25 -0.0098 -0.0150 0.0117
H26 0.0019 -0.0026 0.0019
H27 -0.0012 0.0035 0.0031